**Geometry, calculated (gas phase, Å, at the energy minimum)**

**COc1cccnc1B(O)O, C6H8BNO3**

Rotational constants (GHz): 1.393, 1.119, 0.623

19
COc1cccnc1B(O)O C6H8BNO3
C 0.05 2.55 0.92
O 0.42 1.18 0.98
C -0.06 0.36 0.01
C -0.87 0.79 -1.04
C -1.29 -0.16 -1.97
C -0.90 -1.48 -1.81
N -0.13 -1.89 -0.80
C 0.30 -1.00 0.11
B 1.21 -1.62 1.25
O 1.74 -0.90 2.26
O 1.45 -2.95 1.19
H 0.41 3.01 0.00
H 0.51 3.02 1.78
H -1.04 2.66 0.98
H -1.16 1.82 -1.15
H -1.91 0.14 -2.80
H -1.22 -2.24 -2.52
H 1.49 0.02 2.18
H 1.00 -3.31 0.41

**COc1cccnc1C(C)C, C9H13NO**

Rotational constants (GHz): 1.387, 1.065, 0.668

24
COc1cccnc1C(C)C C9H13NO
C 1.71 -2.27 -1.25
O 1.26 -1.22 -0.42
C 0.14 -0.56 -0.81
C -0.59 -0.87 -1.95
C -1.73 -0.11 -2.22
C -2.08 0.91 -1.36
N -1.37 1.21 -0.26
C -0.28 0.50 0.02
C 0.49 0.83 1.27
C 0.04 -0.12 2.39
C 0.32 2.28 1.69
H 1.95 -1.91 -2.25
H 2.60 -2.67 -0.78
H 0.96 -3.06 -1.33
H -0.30 -1.67 -2.61
H -2.33 -0.32 -3.09
H -2.96 1.51 -1.54
H 1.54 0.63 1.07
H 0.60 0.09 3.31
H 0.20 -1.16 2.12
H -1.02 0.03 2.60
H 0.62 2.96 0.89
H 0.93 2.49 2.57
H -0.72 2.50 1.93

**COc1cccnc1C(F)F, C7H7F2NO**

Rotational constants (GHz): 1.436, 1.087, 0.699

18
COc1cccnc1C(F)F C7H7F2NO
C -0.69 -0.76 -2.41
O 0.15 -0.90 -1.28
C -0.07 -0.07 -0.24
C -1.06 0.90 -0.19
C -1.16 1.68 0.96
C -0.28 1.47 2.01
N 0.67 0.53 1.97
C 0.77 -0.22 0.88
C 1.86 -1.25 0.92
F 1.36 -2.50 0.78
F 2.76 -1.06 -0.08
H -1.73 -0.95 -2.14
H -0.61 0.24 -2.84
H -0.36 -1.50 -3.12
H -1.74 1.06 -1.02
H -1.92 2.45 1.03
H -0.34 2.06 2.91
H 2.39 -1.19 1.87

**COc1cccnc1OC, C7H9NO2**

Rotational constants (GHz): 1.787, 1.344, 0.775

19
COc1cccnc1OC C7H9NO2
C -1.99 -2.11 0.55
O -1.02 -1.16 0.95
C -0.44 -0.45 -0.04
C -0.70 -0.57 -1.39
C -0.00 0.24 -2.29
C 0.92 1.14 -1.80
N 1.18 1.27 -0.48
C 0.53 0.51 0.36
O 0.75 0.60 1.68
C 1.73 1.56 2.07
H -2.82 -1.63 0.04
H -1.55 -2.87 -0.10
H -2.34 -2.58 1.47
H -1.43 -1.28 -1.75
H -0.19 0.17 -3.35
H 1.48 1.78 -2.46
H 1.77 1.50 3.15
H 1.44 2.56 1.75
H 2.70 1.33 1.63

**COc1ncccc1B(O)O, C6H8BNO3**

Rotational constants (GHz): 1.452, 1.083, 0.623

19
COc1ncccc1B(O)O C6H8BNO3
C -0.86 0.41 2.68
O -0.53 -0.36 1.52
C -0.12 0.33 0.42
N -0.07 1.64 0.51
C 0.33 2.31 -0.58
C 0.69 1.70 -1.76
C 0.62 0.31 -1.82
C 0.21 -0.43 -0.71
B 0.14 -1.99 -0.78
O 0.49 -2.59 -1.95
O -0.25 -2.77 0.27
H -1.16 -0.32 3.42
H -1.68 1.09 2.45
H -0.01 0.98 3.02
H 0.36 3.39 -0.48
H 1.00 2.28 -2.61
H 0.89 -0.22 -2.72
H 0.41 -3.54 -1.90
H -0.47 -2.22 1.03

**COc1ncccc1C(C)C, C9H13NO**

Rotational constants (GHz): 1.425, 1.046, 0.663

24
COc1ncccc1C(C)C C9H13NO
C -1.70 2.75 -0.24
O -1.30 1.41 0.03
C -0.10 1.03 -0.46
N 0.63 1.92 -1.10
C 1.82 1.52 -1.58
C 2.30 0.24 -1.42
C 1.50 -0.69 -0.74
C 0.28 -0.31 -0.23
C -0.63 -1.22 0.56
C -0.37 -2.70 0.29
C -0.51 -0.92 2.06
H -1.74 2.93 -1.31
H -2.69 2.84 0.20
H -1.01 3.46 0.21
H 2.40 2.27 -2.10
H 3.26 -0.04 -1.82
H 1.85 -1.70 -0.61
H -1.65 -1.00 0.26
H 0.61 -3.01 0.66
H -0.43 -2.93 -0.77
H -1.11 -3.30 0.81
H 0.50 -1.15 2.40
H -0.72 0.13 2.26
H -1.21 -1.53 2.63